Calculated isomers (isolated molecules, 298.15 K)

**C7H12O3S (±0.9 kJ/mol)**

{"isomer": "CO[C@H]1CCC[C@H](C(=O)O)S1", "enthalpy_above_the_lowest_of_these_kj_per_mol": 0.0}
{"isomer": "CO[C@H]1CCC[C@@H](C(=O)O)S1", "enthalpy_above_the_lowest_of_these_kj_per_mol": 10.0}

**C6H8ClF2N (±1.9 kJ/mol)**

{"isomer": "C=C[C@H](Cl)N/C=C/C(F)F", "enthalpy_above_the_lowest_of_these_kj_per_mol": 110.7}
{"isomer": "N#CC[C@H](Cl)CCC(F)F", "enthalpy_above_the_lowest_of_these_kj_per_mol": 0.0}

**C16H18F3O3PS (±1.4 kJ/mol)**

{"isomer": "C#Cc1cc(C)cc(OC(F)(F)F)c1OC[C@H]1CSO[C@@H]1P(C)C", "enthalpy_above_the_lowest_of_these_kj_per_mol": 0.0}
{"isomer": "C#Cc1cc(C)cc(OC(F)(F)F)c1OC[C@H]1CSO[C@H]1P(C)C", "enthalpy_above_the_lowest_of_these_kj_per_mol": 11.2}

**C9H17N5O (±3 kJ/mol)**

{"isomer": "CO[C@H](N[C@@H]1CCCCN1)n1cncn1", "enthalpy_above_the_lowest_of_these_kj_per_mol": 0.0}
{"isomer": "O/N=C(/N=N/[C@H]1CCCN1)[C@@H]1CCCN1", "enthalpy_above_the_lowest_of_these_kj_per_mol": 250.8}